Calculated reaction enthalpies from bond strengths (gas phase, 298.15 K, bond dissociation enthalpies in kJ/mol, ±2 kJ/mol)

Cc1ncccn1 + chlorine (ClCl) → hydrogen chloride (Cl) + Cc1nccc(Cl)n1: ΔH -130 kJ/mol
  broken: H-C in Cc1ncccn1 444, Cl-Cl in chlorine (ClCl) 242
  formed: H-Cl in hydrogen chloride (Cl) 431, C-Cl in Cc1nccc(Cl)n1 385

O=C(CF)OC[N+](=O)[O-] + hydrogen chloride (Cl) → O=C(Cl)CF + O=[N+]([O-])CO: ΔH 37 kJ/mol
  broken: C-O in O=C(CF)OC[N+](=O)[O-] 409, Cl-H in hydrogen chloride (Cl) 431
  formed: C-Cl in O=C(Cl)CF 350, O-H in O=[N+]([O-])CO 453

O=C(O)OCCO + hydrogen peroxide (OO) → water (O) + O=C(O)OCC(O)O: ΔH -302 kJ/mol
  broken: H-C in O=C(O)OCCO 383, O-O in hydrogen peroxide (OO) 210
  formed: H-O in water (O) 496, C-O in O=C(O)OCC(O)O 399